# Geometry and vibrations of OCc1nnc(/C=N/O)o1, C4H5N3O3 (calculated, isolated molecules, Å, at the energy minimum)

15
C4H5N3O3
O -0.132 -3.355 1.439
C 0.580 -2.457 0.628
C -0.128 -1.153 0.536
N -1.256 -0.859 1.081
N -1.526 0.464 0.718
C -0.528 0.835 -0.014
C -0.362 2.136 -0.623
N 0.672 2.366 -1.335
O 0.642 3.661 -1.825
O 0.405 -0.139 -0.177
H -0.959 -2.934 1.696
H 1.577 -2.291 1.041
H 0.701 -2.863 -0.379
H -1.137 2.873 -0.448
H 1.452 3.715 -2.338

Vibrational wavenumbers, cm⁻¹: 35, 98, 107, 142, 197, 217, 263, 368, 398, 453, 460, 508, 671, 729, 738, 850, 945, 988, 1006, 1022, 1046, 1075, 1116, 1256, 1264, 1272, 1329, 1392, 1440, 1490, 1521, 1590, 1627, 1691, 3034, 3068, 3175, 3785, 3834
Zero-point energy: 66.0 kcal/mol
Entropy at 298.15 K (vibrations below 60 cm^-1 counted as 60): 403.3 J/(mol K)
Rotational constants (GHz): 4.886, 0.616, 0.549